Enthalpies of homolysis (computed, isolated molecules, 298.15 K, machine-learned potential, ±0.02 eV)

C=Cc1cccc(OCF)c1

| bond | radicals formed | enthalpy of homolysis (eV) |
| --- | --- | --- |
| C-O | C=Cc1cccc([O])c1 + [CH2]F | 3.216 |
| C-O | C=Cc1c[c]ccc1 + [O]CF | 4.275 |
| C-H | C=Cc1cccc(O[CH]F)c1 + [H] (hydrogen atom) | 4.338 |
| C-H | C=[C]c1cccc(OCF)c1 + [H] (hydrogen atom) | 4.487 |
| C-H | [CH]=Cc1cccc(OCF)c1 + [H] (hydrogen atom) | 4.821 |
| C-H | C=Cc1c[c]cc(OCF)c1 + [H] (hydrogen atom) | 4.894 |
| C-H | C=Cc1[c]c(OCF)ccc1 + [H] (hydrogen atom) | 4.901 |
| C-H | C=Cc1[c]ccc(OCF)c1 + [H] (hydrogen atom) | 4.912 |
| C-H | C=Cc1cc[c]c(OCF)c1 + [H] (hydrogen atom) | 4.940 |
| C-F | [CH2]Oc1cccc(C=C)c1 + [F] (fluorine atom) | 5.008 |
| C-C | [CH]=C (vinyl radical) + FCOc1c[c]ccc1 | 5.031 |

C=Cc1cccc(OCN)c1

| bond | radicals formed | enthalpy of homolysis (eV) |
| --- | --- | --- |
| C-O | C=Cc1cccc([O])c1 + [CH2]N | 2.844 |
| C-N | [CH2]Oc1cccc(C=C)c1 + [NH2] (amino radical) | 3.867 |
| C-H | C=Cc1cccc(O[CH]N)c1 + [H] (hydrogen atom) | 4.134 |
| C-O | C=Cc1c[c]ccc1 + NC[O] | 4.394 |
| N-H | C=Cc1cccc(OC[NH])c1 + [H] (hydrogen atom) | 4.457 |
| C-H | C=[C]c1cccc(OCN)c1 + [H] (hydrogen atom) | 4.479 |
| C-H | [CH]=Cc1cccc(OCN)c1 + [H] (hydrogen atom) | 4.807 |
| C-H | C=Cc1[c]c(OCN)ccc1 + [H] (hydrogen atom) | 4.818 |
| C-H | C=Cc1cc[c]c(OCN)c1 + [H] (hydrogen atom) | 4.862 |
| C-H | C=Cc1c[c]cc(OCN)c1 + [H] (hydrogen atom) | 4.884 |
| C-H | C=Cc1[c]ccc(OCN)c1 + [H] (hydrogen atom) | 4.940 |
| C-C | [CH]=C (vinyl radical) + NCOc1c[c]ccc1 | 5.018 |

C=Cc1cccc(OCOC(C)=O)c1

| bond | radicals formed | enthalpy of homolysis (eV) |
| --- | --- | --- |
| C-O | C=Cc1cccc([O])c1 + [CH2]OC(C)=O | 3.021 |
| C-O | [CH2]Oc1cccc(C=C)c1 + CC([O])=O | 3.883 |
| C-C | C=Cc1cccc(OCO[C]=O)c1 + [CH3] (methyl radical) | 4.113 |
| C-O | C=Cc1cccc(OC[O])c1 + C[C]=O (acetyl radical) | 4.216 |
| C-H | C=Cc1cccc(O[CH]OC(C)=O)c1 + [H] (hydrogen atom) | 4.304 |
| C-H | [CH2]C(=O)OCOc1cccc(C=C)c1 + [H] (hydrogen atom) | 4.312 |
| C-O | C=Cc1c[c]ccc1 + CC(=O)OC[O] | 4.329 |
| C-H | C=[C]c1cccc(OCOC(C)=O)c1 + [H] (hydrogen atom) | 4.486 |
| C-H | [CH]=Cc1cccc(OCOC(C)=O)c1 + [H] (hydrogen atom) | 4.810 |
| C-H | C=Cc1[c]c(OCOC(C)=O)ccc1 + [H] (hydrogen atom) | 4.882 |
| C-H | C=Cc1c[c]cc(OCOC(C)=O)c1 + [H] (hydrogen atom) | 4.888 |
| C-H | C=Cc1[c]ccc(OCOC(C)=O)c1 + [H] (hydrogen atom) | 4.915 |
| C-H | C=Cc1cc[c]c(OCOC(C)=O)c1 + [H] (hydrogen atom) | 4.923 |
| C-C | [CH]=C (vinyl radical) + CC(=O)OCOc1c[c]ccc1 | 5.028 |

C=Cc1cccc(OCOC)c1

| bond | radicals formed | enthalpy of homolysis (eV) |
| --- | --- | --- |
| C-O | C=Cc1cccc([O])c1 + [CH2]OC | 3.032 |
| C-O | C=Cc1cccc(OC[O])c1 + [CH3] (methyl radical) | 3.649 |
| C-O | [CH2]Oc1cccc(C=C)c1 + C[O] (methoxy radical) | 3.878 |
| C-H | C=Cc1cccc(O[CH]OC)c1 + [H] (hydrogen atom) | 4.231 |
| C-H | [CH2]OCOc1cccc(C=C)c1 + [H] (hydrogen atom) | 4.243 |
| C-O | C=Cc1c[c]ccc1 + COC[O] | 4.365 |
| C-H | C=[C]c1cccc(OCOC)c1 + [H] (hydrogen atom) | 4.489 |
| C-H | [CH]=Cc1cccc(OCOC)c1 + [H] (hydrogen atom) | 4.817 |
| C-H | C=Cc1c[c]cc(OCOC)c1 + [H] (hydrogen atom) | 4.884 |
| C-H | C=Cc1[c]c(OCOC)ccc1 + [H] (hydrogen atom) | 4.889 |
| C-H | C=Cc1[c]ccc(OCOC)c1 + [H] (hydrogen atom) | 4.912 |
| C-H | C=Cc1cc[c]c(OCOC)c1 + [H] (hydrogen atom) | 4.933 |
| C-C | [CH]=C (vinyl radical) + COCOc1c[c]ccc1 | 5.024 |

C=Cc1cccc(OC[N+](=O)[O-])c1

| bond | radicals formed | enthalpy of homolysis (eV) |
| --- | --- | --- |
| C-N | [CH2]Oc1cccc(C=C)c1 + O=[N+][O-] | 2.502 |
| C-O | C=Cc1cccc([O])c1 + [CH2][N+](=O)[O-] | 2.869 |
| C-H | C=Cc1cccc(O[CH][N+](=O)[O-])c1 + [H] (hydrogen atom) | 4.090 |
| C-O | C=Cc1c[c]ccc1 + [O]C[N+](=O)[O-] | 4.397 |
| C-H | C=[C]c1cccc(OC[N+](=O)[O-])c1 + [H] (hydrogen atom) | 4.487 |
| C-H | [CH]=Cc1cccc(OC[N+](=O)[O-])c1 + [H] (hydrogen atom) | 4.812 |
| C-H | C=Cc1[c]c(OC[N+](=O)[O-])ccc1 + [H] (hydrogen atom) | 4.866 |
| C-H | C=Cc1c[c]cc(OC[N+](=O)[O-])c1 + [H] (hydrogen atom) | 4.906 |
| C-H | C=Cc1cc[c]c(OC[N+](=O)[O-])c1 + [H] (hydrogen atom) | 4.912 |
| C-H | C=Cc1[c]ccc(OC[N+](=O)[O-])c1 + [H] (hydrogen atom) | 4.946 |
| C-C | [CH]=C (vinyl radical) + O=[N+]([O-])COc1c[c]ccc1 | 5.048 |

C=Cc1cccc(OCc2ccccc2)c1

| bond | radicals formed | enthalpy of homolysis (eV) |
| --- | --- | --- |
| C-O | C=Cc1cccc([O])c1 + [CH2]c1ccccc1 (benzyl radical) | 2.392 |
| C-H | C=Cc1cccc(O[CH]c2ccccc2)c1 + [H] (hydrogen atom) | 3.697 |
| C-C | [CH2]Oc1cccc(C=C)c1 + [c]1ccccc1 (phenyl radical) | 4.366 |
| C-O | C=Cc1c[c]ccc1 + [O]Cc1ccccc1 | 4.438 |
| C-H | C=[C]c1cccc(OCc2ccccc2)c1 + [H] (hydrogen atom) | 4.494 |
| C-H | [CH]=Cc1cccc(OCc2ccccc2)c1 + [H] (hydrogen atom) | 4.818 |
| C-H | C=Cc1[c]c(OCc2ccccc2)ccc1 + [H] (hydrogen atom) | 4.849 |
| C-H | C=Cc1cccc(OCc2c[c]ccc2)c1 + [H] (hydrogen atom) | 4.883 |
| C-H | C=Cc1c[c]cc(OCc2ccccc2)c1 + [H] (hydrogen atom) | 4.885 |
| C-H | C=Cc1cccc(OCc2cc[c]cc2)c1 + [H] (hydrogen atom) | 4.898 |
| C-H | C=Cc1cccc(OCc2[c]cccc2)c1 + [H] (hydrogen atom) | 4.899 |
| C-H | C=Cc1cc[c]c(OCc2ccccc2)c1 + [H] (hydrogen atom) | 4.917 |
| C-H | C=Cc1[c]ccc(OCc2ccccc2)c1 + [H] (hydrogen atom) | 4.926 |
| C-C | [CH]=C (vinyl radical) + [c]1cccc(OCc2ccccc2)c1 | 5.038 |

CC(=O)COc1cccc(-c2ccccc2)c1

| bond | radicals formed | enthalpy of homolysis (eV) |
| --- | --- | --- |
| C-O | [CH2]C(C)=O + [O]c1cccc(-c2ccccc2)c1 | 2.620 |
| C-C | C[C]=O (acetyl radical) + [CH2]Oc1cccc(-c2ccccc2)c1 | 3.494 |
| C-C | [CH3] (methyl radical) + O=[C]COc1cccc(-c2ccccc2)c1 | 3.734 |
| C-H | CC(=O)[CH]Oc1cccc(-c2ccccc2)c1 + [H] (hydrogen atom) | 3.759 |
| C-H | [CH2]C(=O)COc1cccc(-c2ccccc2)c1 + [H] (hydrogen atom) | 4.160 |
| C-O | CC(=O)C[O] + [c]1cccc(-c2ccccc2)c1 | 4.399 |
| C-H | CC(=O)COc1[c]c(-c2ccccc2)ccc1 + [H] (hydrogen atom) | 4.870 |
| C-H | CC(=O)COc1cccc(-c2[c]cccc2)c1 + [H] (hydrogen atom) | 4.886 |
| C-H | CC(=O)COc1c[c]cc(-c2ccccc2)c1 + [H] (hydrogen atom) | 4.887 |
| C-H | CC(=O)COc1cccc(-c2c[c]ccc2)c1 + [H] (hydrogen atom) | 4.889 |
| C-H | CC(=O)COc1cccc(-c2cc[c]cc2)c1 + [H] (hydrogen atom) | 4.899 |
| C-H | CC(=O)COc1[c]ccc(-c2ccccc2)c1 + [H] (hydrogen atom) | 4.917 |
| C-H | CC(=O)COc1cc[c]c(-c2ccccc2)c1 + [H] (hydrogen atom) | 4.924 |
| C-C | CC(=O)COc1c[c]ccc1 + [c]1ccccc1 (phenyl radical) | 5.133 |

CC(=O)COc1cccc(Br)c1

| bond | radicals formed | enthalpy of homolysis (eV) |
| --- | --- | --- |
| C-O | [CH2]C(C)=O + [O]c1cccc(Br)c1 | 2.628 |
| C-C | C[C]=O (acetyl radical) + [CH2]Oc1cccc(Br)c1 | 3.478 |
| C-Br | CC(=O)COc1c[c]ccc1 + [Br] (bromine atom) | 3.550 |
| C-C | [CH3] (methyl radical) + O=[C]COc1cccc(Br)c1 | 3.736 |
| C-H | CC(=O)[CH]Oc1cccc(Br)c1 + [H] (hydrogen atom) | 3.773 |
| C-H | [CH2]C(=O)COc1cccc(Br)c1 + [H] (hydrogen atom) | 4.165 |
| C-O | CC(=O)C[O] + Brc1c[c]ccc1 | 4.375 |
| C-H | CC(=O)COc1c[c]cc(Br)c1 + [H] (hydrogen atom) | 4.893 |
| C-H | CC(=O)COc1[c]ccc(Br)c1 + [H] (hydrogen atom) | 4.921 |
| C-H | CC(=O)COc1[c]c(Br)ccc1 + [H] (hydrogen atom) | 4.952 |
| C-H | CC(=O)COc1cc[c]c(Br)c1 + [H] (hydrogen atom) | 4.994 |